## Computed geometry and vibrations of C/N=C(\CBr)CC(C)=O, C6H10BrNO (isolated molecules, Å, at the energy minimum)

Harmonic vibrations (cm^-1): 34, 47, 64, 92, 115, 124, 157, 284, 316, 324, 377, 465, 503, 546, 633, 706, 826, 845, 854, 905, 984, 1014, 1064, 1097, 1132, 1154, 1192, 1219, 1234, 1304, 1365, 1400, 1432, 1448, 1474, 1486, 1486, 1505, 1527, 1716, 1772, 3020, 3028, 3046, 3090, 3107, 3118, 3133, 3137, 3165, 3204
Zero-point energy: 402 kJ/mol
Entropy at 298.15 K (vibrations below 60 cm^-1 counted as 60): 449.5 J/(mol K)
Rotational constants (GHz): 1.554, 0.617, 0.499

19
C/N=C(\CBr)CC(C)=O
H 0.3251 -1.0124 1.4944
H 2.4346 1.4626 -1.5764
C -1.5285 -2.7529 0.5215
H 1.9905 2.6325 -0.3186
H 0.1179 2.0654 -1.4650
C 0.3984 0.5834 0.0938
H 3.4346 1.6286 -0.1372
H -2.0952 -3.3287 -0.2031
H -2.1508 -2.5047 1.3809
C -0.3534 -0.4955 0.8167
Br -0.9854 3.0025 0.5560
N 1.6679 0.5859 0.1742
H -1.3393 1.1376 -1.0488
H -0.6928 -3.3493 0.8895
C -0.4283 1.5797 -0.6662
O -1.0610 -1.3119 -1.3159
H -1.1533 -0.0613 1.4260
C 2.4114 1.6415 -0.5001
C -0.9924 -1.5030 -0.1216